**Conformers (calculated, gas phase, atoms numbered as in the SMILES, hydrogens last, machine-learned potential, ±0.1 kcal/mol)**

CC(=O)c1nnn(C(=O)c2cccnn2)c1C(=O)Oc1c[nH]cn1

conformer: shape, relative energy (kcal/mol)
- 1: C1-C2-C4-N5 24°; N6-N7-C8-O9 39°; N7-C8-C10-C11 -168°; N7-C16-C17-O18 -144°; C16-C17-O19-C20 -169°, 0.00
- 2: C1-C2-C4-N5 24°; N6-N7-C8-O9 38°; N7-C8-C10-C11 -168°; N7-C16-C17-O18 38°; C16-C17-O19-C20 -179°, 0.85
- 3: C1-C2-C4-N5 9°; N6-N7-C8-O9 -151°; N7-C8-C10-C11 -145°; N7-C16-C17-O18 65°; C16-C17-O19-C20 -177°, 1.76
- 4: C1-C2-C4-N5 10°; N6-N7-C8-O9 -151°; N7-C8-C10-C11 -147°; N7-C16-C17-O18 -115°; C16-C17-O19-C20 -178°, 2.06

Cc1ccc([C@H](N)CC(=O)O)cc1

- 1: C4-C5-C6-N7 -139°; C5-C6-N7-H20 171°; C5-C6-C8-C9 -175°; C6-C8-C9-O10 4°; C8-C9-O11-H24 -180°, 0.00
- 2: C4-C5-C6-N7 -118°; C5-C6-N7-H20 64°; C5-C6-C8-C9 -171°; C6-C8-C9-O10 145°; C8-C9-O11-H24 2°; hydrogen bond O11-H···N7 1.78 Å, 0.70
- 3: C4-C5-C6-N7 31°; C5-C6-N7-H20 163°; C5-C6-C8-C9 61°; C6-C8-C9-O10 -140°; C8-C9-O11-H24 -7°; hydrogen bond O11-H···N7 1.80 Å, 1.20
- 4: C4-C5-C6-N7 -126°; C5-C6-N7-H20 -61°; C5-C6-C8-C9 -66°; C6-C8-C9-O10 -25°; C8-C9-O11-H24 178°, 2.17
- 5: C4-C5-C6-N7 47°; C5-C6-N7-H20 174°; C5-C6-C8-C9 -58°; C6-C8-C9-O10 127°; C8-C9-O11-H24 180°, 2.35

CC(C)c1ccnc(CN)c1

- 1: C1-C2-C4-C5 -119°; N7-C8-C9-N10 -52°; C8-C9-N10-H23 53°, 0.00
- 2: C1-C2-C4-C5 62°; N7-C8-C9-N10 44°; C8-C9-N10-H23 63°, 0.04
- 3: C1-C2-C4-C5 -62°; N7-C8-C9-N10 1°; C8-C9-N10-H23 -57°, 0.58
- 4: C1-C2-C4-C5 114°; N7-C8-C9-N10 -52°; C8-C9-N10-H23 51°, 0.64
- 5: C1-C2-C4-C5 -118°; N7-C8-C9-N10 1°; C8-C9-N10-H23 57°, 0.68

CN(/C=C/Cc1ccccc1)CC1CC1

- 1: C1-N2-C3-C4 -7°; C3-C4-C5-C6 -117°; C4-C5-C6-C7 -136°; C1-N2-C12-C13 -66°; N2-C12-C13-C14 -154°, 0.00
- 2: C1-N2-C3-C4 -6°; C3-C4-C5-C6 -116°; C4-C5-C6-C7 -124°; C1-N2-C12-C13 -66°; N2-C12-C13-C14 -155°, 0.02
- 3: C1-N2-C3-C4 -8°; C3-C4-C5-C6 -8°; C4-C5-C6-C7 -85°; C1-N2-C12-C13 -67°; N2-C12-C13-C14 160°, 0.26
- 4: C1-N2-C3-C4 -7°; C3-C4-C5-C6 114°; C4-C5-C6-C7 -54°; C1-N2-C12-C13 -65°; N2-C12-C13-C14 -153°, 0.44
- 5: C1-N2-C3-C4 151°; C3-C4-C5-C6 123°; C4-C5-C6-C7 -55°; C1-N2-C12-C13 -68°; N2-C12-C13-C14 162°, 0.89

CNc1ccc([C@H](CO)S(=O)(=O)N(CO)[C@H]2CCSN2)cc1

- 1: C1-N2-C3-C4 163°; C5-C6-C7-C8 28°; C6-C7-C8-O9 165°; C7-C8-O9-H32 51°; C6-C7-S10-O11 173°; hydrogen bond O9-H···O11 1.99 Å, 0.00
- 2: C1-N2-C3-C4 -16°; C5-C6-C7-C8 48°; C6-C7-C8-O9 -65°; C7-C8-O9-H32 -44°; C6-C7-S10-O11 80°; hydrogen bond O9-H···O11 1.98 Å, 1.74
- 3: C1-N2-C3-C4 -17°; C5-C6-C7-C8 -126°; C6-C7-C8-O9 69°; C7-C8-O9-H32 -175°; C6-C7-S10-O11 -157°, 2.16
- 4: C1-N2-C3-C4 -17°; C5-C6-C7-C8 -125°; C6-C7-C8-O9 60°; C7-C8-O9-H32 -58°; C6-C7-S10-O11 72°; hydrogen bond O15-H···O11 2.29 Å, 2.74
- 5: C1-N2-C3-C4 -17°; C5-C6-C7-C8 -126°; C6-C7-C8-O9 62°; C7-C8-O9-H32 -58°; C6-C7-S10-O11 74°, 4.02

CNc1ccc([C@H](CO)S(=O)(=O)N(CO)[C@@H]2CCSN2)cc1

- 1: C1-N2-C3-C4 165°; C5-C6-C7-C8 -123°; C6-C7-C8-O9 -57°; C7-C8-O9-H32 -59°; C6-C7-S10-O11 72°; hydrogen bond O9-H···O11 2.09 Å, 0.00
- 2: C1-N2-C3-C4 16°; C5-C6-C7-C8 -148°; C6-C7-C8-O9 163°; C7-C8-O9-H32 54°; C6-C7-S10-O11 -56°; hydrogen bond O9-H···O12 2.02 Å; hydrogen bond O15-H···O12 2.27 Å, 0.21
- 3: C1-N2-C3-C4 165°; C5-C6-C7-C8 -132°; C6-C7-C8-O9 65°; C7-C8-O9-H32 179°; C6-C7-S10-O11 59°, 1.04
- 4: C1-N2-C3-C4 -165°; C5-C6-C7-C8 -157°; C6-C7-C8-O9 -69°; C7-C8-O9-H32 -26°; C6-C7-S10-O11 -62°; hydrogen bond O9-H···O12 1.94 Å; hydrogen bond O15-H···O11 2.26 Å, 1.09
- 5: C1-N2-C3-C4 -164°; C5-C6-C7-C8 -135°; C6-C7-C8-O9 152°; C7-C8-O9-H32 -81°; C6-C7-S10-O11 58°; hydrogen bond O15-H···O12 2.29 Å; hydrogen bond N20-H···O9 2.12 Å, 4.70